## Bond lengths and angles, calculated (isolated molecules, atoms numbered as in the SMILES, hydrogens last)

### C[C@]1(C#N)[C@@H]2CN([C@H](O)[C@H]3CCCCN3)CC[C@]23CCNC[C@H]13

bond	length (Å)
C1-C2	1.526
C2-C3	1.464
C3#N4	1.158
C2-C5	1.558
C5-C6	1.506
C6-N7	1.489
N7-C8	1.452
C8-O9	1.417
C8-C10	1.530
C10-C11	1.530
C11-C12	1.526
C12-C13	1.524
C13-C14	1.525
C14-N15	1.458
N7-C16	1.474
C16-C17	1.557
C17-C18	1.523
C18-C19	1.541
C19-C20	1.520
C20-N21	1.458
N21-C22	1.457
C22-C23	1.513
C23-C2	1.582
C18-C5	1.530
N15-C10	1.458
C23-C18	1.560

angle	value (degrees)
C1-C2-C3	108.2
C1-C2-C5	118.5
C1-C2-C23	118.5
C3-C2-C5	112.9
C3-C2-C23	112.4
C5-C2-C23	85.0
C2-C3-N4	178.9
C2-C5-C6	131.9
C2-C5-C18	90.7
C6-C5-C18	113.0
C5-C6-N7	105.5
C6-N7-C8	109.5
C6-N7-C16	113.0
C8-N7-C16	114.4

### C=C(O)CP(C)C

bond	length (Å)
C1=C2	1.333
C2-O3	1.368
C2-C4	1.496
C4-P5	1.853
P5-C6	1.831
P5-C7	1.833

angle	value (degrees)
C1-C2-O3	119.8
C1-C2-C4	124.6
O3-C2-C4	115.6
C2-C4-P5	111.4
C4-P5-C6	99.2
C4-P5-C7	98.7
C6-P5-C7	100.4

### CCc1cc(NC(C)=O)cc(C(=O)OC)c1

bond	length (Å)
C1-C2	1.528
C2-C3	1.505
C3:C4	1.395
C4:C5	1.396
C5-N6	1.405
N6-C7	1.371
C7-C8	1.511
C7=O9	1.215
C5:C10	1.393
C10:C11	1.388
C11-C12	1.486
C12=O13	1.207
C12-O14	1.342
O14-C15	1.431
C11:C16	1.393
C16:C3	1.391

angle	value (degrees)
C1-C2-C3	111.6
C2-C3-C4	119.6
C2-C3-C16	120.5
C4-C3-C16	119.9
C3-C4-C5	120.2
C4-C5-N6	123.4
C4-C5-C10	119.7
N6-C5-C10	116.9
C5-N6-C7	128.8
N6-C7-C8	113.7
N6-C7-O9	123.9
C8-C7-O9	122.4
C5-C10-C11	120.0
C10-C11-C12	117.2

### C[S@](=O)/C=C/OCCC#N

bond	length (Å)
C1-S2	1.798
S2=O3	1.481
S2-C4	1.773
C4=C5	1.336
C5-O6	1.348
O6-C7	1.414
C7-C8	1.517
C8-C9	1.463
C9#N10	1.155

angle	value (degrees)
C1-S2-O3	106.5
C1-S2-C4	96.7
O3-S2-C4	107.2
S2-C4-C5	117.1
C4-C5-O6	127.3
C5-O6-C7	116.1
O6-C7-C8	107.2
C7-C8-C9	112.0
C8-C9-N10	178.7

### C[S@](=O)/C=C\OCCC#N

bond	length (Å)
C1-S2	1.795
S2=O3	1.486
S2-C4	1.782
C4=C5	1.333
C5-O6	1.355
O6-C7	1.421
C7-C8	1.529
C8-C9	1.462
C9#N10	1.156

angle	value (degrees)
C1-S2-O3	106.1
C1-S2-C4	95.0
O3-S2-C4	107.9
S2-C4-C5	118.7
C4-C5-O6	120.5
C5-O6-C7	115.1
O6-C7-C8	111.5
C7-C8-C9	112.1
C8-C9-N10	177.4

### CS(=O)(=O)c1cccc(NN)c1

bond	length (Å)
C1-S2	1.768
S2=O3	1.434
S2=O4	1.433
S2-C5	1.766
C5:C6	1.386
C6:C7	1.394
C7:C8	1.384
C8:C9	1.403
C9-N10	1.392
N10-N11	1.407
C9:C12	1.394
C12:C5	1.392

angle	value (degrees)
C1-S2-O3	107.6
C1-S2-O4	107.7
C1-S2-C5	103.1
O3-S2-O4	120.7
O3-S2-C5	108.1
O4-S2-C5	108.3
S2-C5-C6	119.2
S2-C5-C12	118.3
C6-C5-C12	122.5
C5-C6-C7	117.9
C6-C7-C8	120.7
C7-C8-C9	120.9
C8-C9-N10	119.2
C8-C9-C12	118.9